# Reaction enthalpies from bond strengths (computed, gas phase, 298.15 K, bond dissociation enthalpies in kJ/mol, from a machine-learned potential, ±1.8 kJ/mol)

C=CCCC=NO + [H][H] → C=CCCC=N + O: ΔH -180.3 kJ/mol
  broken: N-O in C=CCCC=NO 257.3, H-H in [H][H] 435.4
  formed: N-H in C=CCCC=N 376.6, O-H in O 496.4